Calculated positions (pm), a relaxed molecule. Atoms in the order of the SMILES, hydrogens last

{"atoms": ["C", "O", "C", "C", "O", "C", "O", "C", "C", "O", "C", "H", "H", "H", "H", "H", "H", "H", "H", "H", "H", "H", "H", "H", "H"],
 "positions": [[91.2, 159.9, -296.2], [98.0, 22.7, -265.1], [-29.4, -30.5, -237.9], [-12.6, -171.1, -186.4], [48.1, -171.6, -56.3], [-35.6, -148.2, 45.7], [-154.5, -132.2, 33.2], [36.8, -146.6, 177.9], [-14.3, -33.6, 264.2], [21.2, 87.4, 201.2], [-31.2, 198.6, 269.7], [30.2, 177.4, -385.4], [192.6, 193.8, -315.0], [48.8, 216.8, -213.0], [-90.5, -33.0, -329.0], [-81.8, 30.2, -163.5], [56.4, -226.2, -249.9], [-108.9, -221.4, -181.9], [17.6, -241.9, 227.3], [143.8, -137.0, 161.4], [-123.1, -40.6, 274.2], [30.5, -38.7, 364.2], [6.2, 203.0, 372.3], [0.8, 287.7, 216.3], [-140.5, 195.3, 272.2]]}

Bonds of each atom but hydrogen, with their lengths:
C1: O2 140.8, H12 109.5, H13 108.6, H14 109.4
O2: C1 140.8, C3 140.7
C3: O2 140.7, C4 150.7, H15 109.7, H16 109.4
C4: C3 150.7, O5 143.6, H17 108.8, H18 108.7
O5: C4 143.6, C6 134.0
C6: O5 134.0, O7 120.6, C8 150.7
O7: C6 120.6
C8: C6 150.7, C9 151.1, H19 109.0, H20 108.7
C9: C8 151.1, O10 141.0, H21 109.5, H22 109.7
O10: C9 141.0, C11 140.7
C11: O10 140.7, H23 109.3, H24 108.7, H25 109.4

Double bond: C6=O7

SMILES: COCCOC(=O)CCOC